**Vibrations (calculated, gas phase, harmonic)**

**CC(C)(C)[C@H]1CCCC[C@@H]([C@@H](O)Nc2cnsc2S(N)(=O)=O)C1, C15H27N3O3S2**

Harmonic vibrations (cm^-1): 20, 25, 30, 45, 71, 78, 102, 110, 120, 139, 159, 178, 208, 218, 233, 243, 255, 277, 285, 288, 299, 310, 320, 330, 334, 345, 352, 367, 383, 397, 437, 439, 458, 468, 490, 494, 504, 547, 568, 584, 593, 630, 652, 672, 688, 718, 739, 772, 794, 812, 834, 866, 872, 879, 882, 912, 928, 944, 951, 953, 960, 987, 1000, 1018, 1038, 1047, 1064, 1075, 1081, 1087, 1098, 1127, 1138, 1145, 1155, 1179, 1192, 1235, 1239, 1245, 1262, 1270, 1272, 1278, 1293, 1313, 1319, 1322, 1348, 1362, 1376, 1378, 1390, 1394, 1400, 1403, 1404, 1406, 1415, 1420, 1425, 1432, 1449, 1487, 1489, 1493, 1493, 1496, 1496, 1503, 1512, 1517, 1520, 1526, 1535, 1596, 1611, 2988, 3014, 3017, 3023, 3024, 3026, 3028, 3031, 3034, 3036, 3062, 3067, 3068, 3073, 3081, 3091, 3098, 3098, 3104, 3105, 3108, 3116, 3222, 3523, 3550, 3640, 3808
Zero-point energy: 1120.6 kJ/mol
Entropy at 298.15 K (vibrations below 60 cm^-1 counted as 60): 675.5 J/(mol K)
Rotational constants (GHz): 0.351, 0.133, 0.108

**CC(C)(C)[C@H]1CCCC[C@H](NC[C@]23CCCC[C@@H]2CSCO3)C1, C20H37NOS**

Harmonic vibrations (cm^-1): 16, 23, 45, 58, 82, 94, 109, 130, 137, 170, 191, 210, 215, 240, 249, 255, 264, 281, 299, 302, 311, 317, 333, 349, 363, 372, 382, 398, 407, 424, 434, 446, 472, 477, 502, 507, 520, 528, 548, 588, 600, 728, 737, 757, 767, 804, 818, 825, 838, 852, 860, 866, 870, 884, 913, 923, 937, 947, 949, 955, 958, 967, 977, 984, 1002, 1017, 1036, 1045, 1050, 1055, 1065, 1075, 1096, 1103, 1107, 1113, 1123, 1136, 1143, 1160, 1166, 1173, 1190, 1202, 1217, 1227, 1238, 1240, 1248, 1263, 1278, 1279, 1283, 1292, 1300, 1307, 1308, 1310, 1325, 1337, 1340, 1348, 1350, 1370, 1376, 1381, 1383, 1387, 1391, 1391, 1394, 1400, 1402, 1403, 1407, 1408, 1420, 1430, 1477, 1483, 1484, 1485, 1488, 1489, 1490, 1491, 1494, 1495, 1498, 1500, 1503, 1509, 1512, 1514, 1520, 1525, 1538, 2900, 2946, 2992, 3013, 3014, 3017, 3022, 3023, 3023, 3024, 3026, 3027, 3028, 3029, 3033, 3034, 3043, 3051, 3060, 3063, 3066, 3071, 3075, 3077, 3083, 3085, 3094, 3098, 3101, 3102, 3102, 3110, 3113, 3114, 3115, 3124, 3504
Zero-point energy: 1448.4 kJ/mol
Entropy at 298.15 K (vibrations below 60 cm^-1 counted as 60): 657.9 J/(mol K)
Rotational constants (GHz): 0.358, 0.127, 0.111